# Conformers, calculated (isolated molecules, atoms numbered as in the SMILES, hydrogens last, machine-learned potential, ±0.004 eV)

## NS(=O)(=O)c1ccc2cc(/C(=C/[C@@H]3CCS3)C(F)(F)F)ccc2n1

{"conformer": "1", "shape": "H25-N1-S2-O3 -14°; N1-S2-C5-C6 125°; C9-C10-C11-C12 -136°; C11-C12-C13-C14 -145°; C10-C11-C17-F18 29°", "energy_above_the_lowest_ev": 0.000}
{"conformer": "2", "shape": "H25-N1-S2-O3 -11°; N1-S2-C5-C6 123°; C9-C10-C11-C12 -49°; C11-C12-C13-C14 -128°; C10-C11-C17-F18 113°", "energy_above_the_lowest_ev": 0.002}
{"conformer": "3", "shape": "H25-N1-S2-O3 -12°; N1-S2-C5-C6 122°; C9-C10-C11-C12 49°; C11-C12-C13-C14 -145°; C10-C11-C17-F18 -113°", "energy_above_the_lowest_ev": 0.004}
{"conformer": "4", "shape": "H25-N1-S2-O3 121°; N1-S2-C5-C6 122°; C9-C10-C11-C12 135°; C11-C12-C13-C14 -124°; C10-C11-C17-F18 -139°", "energy_above_the_lowest_ev": 0.014}
{"conformer": "5", "shape": "H25-N1-S2-O3 10°; N1-S2-C5-C6 -122°; C9-C10-C11-C12 -60°; C11-C12-C13-C14 -141°; C10-C11-C17-F18 -57°", "energy_above_the_lowest_ev": 0.050}

## NS(=O)(=O)c1ccc2cc(/C(=C\[C@@H]3CCS3)C(F)(F)F)ccc2n1

{"conformer": "1", "shape": "H25-N1-S2-O3 145°; N1-S2-C5-C6 -125°; C9-C10-C11-C12 -56°; C11-C12-C13-C14 -149°; C10-C11-C17-F18 -173°", "energy_above_the_lowest_ev": 0.000}
{"conformer": "2", "shape": "H25-N1-S2-O3 -144°; N1-S2-C5-C6 127°; C9-C10-C11-C12 128°; C11-C12-C13-C14 -145°; C10-C11-C17-F18 68°", "energy_above_the_lowest_ev": 0.013}
{"conformer": "3", "shape": "H25-N1-S2-O3 -119°; N1-S2-C5-C6 -129°; C9-C10-C11-C12 122°; C11-C12-C13-C14 -143°; C10-C11-C17-F18 65°", "energy_above_the_lowest_ev": 0.021}
{"conformer": "4", "shape": "H25-N1-S2-O3 -144°; N1-S2-C5-C6 122°; C9-C10-C11-C12 122°; C11-C12-C13-C14 -148°; C10-C11-C17-F18 -175°", "energy_above_the_lowest_ev": 0.045}
{"conformer": "5", "shape": "H25-N1-S2-O3 -120°; N1-S2-C5-C6 -127°; C9-C10-C11-C12 122°; C11-C12-C13-C14 -147°; C10-C11-C17-F18 -54°", "energy_above_the_lowest_ev": 0.051}